## Deprotonation enthalpies, computed (isolated molecules, 298.15 K, ±0.5 kcal/mol)

### Nc1cc(C2CC2)no1

ion formed	atom	deprotonation enthalpy (kcal/mol)
[NH-]c1cc(C2CC2)no1	N	353.1

### Nc1cc(C2CC2)on1

ion formed	atom	deprotonation enthalpy (kcal/mol)
[NH-]c1cc(C2CC2)on1	N	364.4

### Nc1cc(C=O)no1

ion formed	atom	deprotonation enthalpy (kcal/mol)
[NH-]c1cc(C=O)no1	N	343.7

### Nc1cc(CO)no1

ion formed	atom	deprotonation enthalpy (kcal/mol)
[NH-]c1cc(CO)no1	N	347.6
Nc1cc(C[O-])no1	O	369.1